Calculated heats of reaction (isolated molecules, 298.15 K, from a machine-learned potential, ±0.6 kcal/mol)

reaction: ΔH (kcal/mol)
C=C(O)CC(C)(C)C + chlorine (ClCl) = C=C(O)CC(C)(C)CCl + hydrogen chloride (Cl): -29.9
C=C(O)CC(C)(C)C + water (O) = CC(C)(C)CC(O)CO: -3.7
C=C(O)CC(C)(C)C + water (O) = CC(C)(C)CC(C)(O)O: -14.1
C=C(O)CC(C)(C)C + methane (C) = C=C(O)CC + isobutane (CC(C)C): 4.1
c1snc2c1SCC2 + chlorine (ClCl) = ClC1CSc2csnc21 + hydrogen chloride (Cl): -27.5
c1snc2c1SCC2 + chlorine (ClCl) = ClC1Cc2nscc2S1 + hydrogen chloride (Cl): -28.2
c1snc2c1SCC2 + nitric acid (O[N+](=O)[O-]) = O=[N+]([O-])c1snc2c1SCC2 + water (O): -24.8
c1snc2c1SCC2 + chlorine (ClCl) = Clc1snc2c1SCC2 + hydrogen chloride (Cl): -25.2
NCNC(=O)NB(O)O + water (O) = NB(O)O + NCNC(=O)O: 5.6
NCNC(=O)NB(O)O + water (O) = NCN + O=C(O)NB(O)O: 5.4
NCNC(=O)NB(O)O + chlorine (ClCl) = NC(Cl)NC(=O)NB(O)O + hydrogen chloride (Cl): -29.5
CC(=O)C(O)Br + chlorine (ClCl) = CC(=O)C(O)(Cl)Br + hydrogen chloride (Cl): -26.3
CC(=O)C(O)Br + hydrogen ([H][H]) = CC(O)C(O)Br: -16.8
CC(=O)C(O)Br + methane (C) = ethane (CC) + O=CC(O)Br: 11.0
CC(=O)C(O)Br + hydrogen cyanide (C#N) = CC(O)(C#N)C(O)Br: -7.7
COC=CCCN + water (O) = COC(O)CCCN: -15.6
COC=CCCN + hydrogen chloride (Cl) = COC(Cl)CCCN: -16.0
COC=CCCN + water (O) = COCC(O)CCN: -9.0
COC=CCCN + hydrogen bromide (Br) = COC(Br)CCCN: -17.8
CCC1CCCC1F + methane (C) = ethane (CC) + CC1CCCC1F: 2.6
CCC1CCCC1F + chlorine (ClCl) = CCC1CCC(Cl)C1F + hydrogen chloride (Cl): -30.6
CCC1CCCC1F + chlorine (ClCl) = CCC1CC(Cl)CC1F + hydrogen chloride (Cl): -30.8